**Bond strengths (calculated, isolated molecules, 298.15 K, from a machine-learned potential, ±0.5 kcal/mol)**

NCC1CCCCNC1

bond: radicals formed, bond dissociation enthalpy (kcal/mol)
N-H: [NH]CC1CCCCNC1 + [H], 99.3
C-H: NCC1CC[CH]CNC1 + [H], 96.5
C-H: NCC1[CH]CCCNC1 + [H], 96.3
C-H: NCC1C[CH]CCNC1 + [H], 96.2
C-H: NC[C]1CCCCNC1 + [H], 95.1
N-H: NCC1CCCC[N]C1 + [H], 94.2
C-H: N[CH]C1CCCCNC1 + [H], 91.7
C-H: NCC1CCC[CH]NC1 + [H], 90.2
C-H: NCC1[CH]NCCCC1 + [H], 89.8
C-N: [NH2] + [CH2]C1CCCCNC1, 85.7
C-C: [CH2]N + [CH]1CCCCNC1, 78.8

CN(C)CC(=O)NCN

N-H: CN(C)CC(=O)[N]CN + [H], 111.3
N-H: CN(C)CC(=O)NC[NH] + [H], 101.8
C-N: CN(C)C[C]=O + [NH]CN, 98.2
C-N: CN(C)CC([NH])=O + [CH2]N, 96.0
C-H: [CH2]N(C)CC(=O)NCN + [H], 93.8
C-H: CN(C)CC(=O)N[CH]N + [H], 93.3
C-H: CN(C)[CH]C(=O)NCN + [H], 89.3
C-N: [CH2]NC(=O)CN(C)C + [NH2], 82.4
C-C: [CH2]N(C)C + NCN[C]=O, 81.5
C-N: [CH3] + C[N]CC(=O)NCN, 78.0
C-N: C[N]C + [CH2]C(=O)NCN, 78.0

CCNCC=O

C-H: [CH2]CNCC=O + [H], 101.8
N-H: CC[N]CC=O + [H], 95.2
C-H: C[CH]NCC=O + [H], 91.5
C-H: CCNC[C]=O + [H], 88.3
C-N: [CH2]C + [NH]CC=O, 82.6
C-C: [CH3] + [CH2]NCC=O, 82.2
C-C: [CH2]NCC + [CH]=O, 75.8
C-N: CC[NH] + [CH2]C=O, 75.6
C-H: CCN[CH]C=O + [H], 73.3

N#CC(=C=O)CCF

C-C: [C]#N + O=C=[C]CCF, 120.2
C-F: [CH2]CC(=C=O)C#N + [F], 113.2
C-H: N#CC(=C=O)C[CH]F + [H], 100.1
C-H: N#CC(=C=O)[CH]CF + [H], 93.2
C-C: N#C[C]=C=O + [CH2]CF, 89.6
C-C: [CH2]C(=C=O)C#N + [CH2]F, 83.6

CNc1csc(F)n1

C-F: CNc1cs[c]n1 + [F], 123.5
C-H: CNc1[c]sc(F)n1 + [H], 112.5
C-N: C[NH] + Fc1n[c]cs1, 105.6
C-H: [CH2]Nc1csc(F)n1 + [H], 92.1
N-H: C[N]c1csc(F)n1 + [H], 86.4
C-N: [CH3] + [NH]c1csc(F)n1, 70.4

O=C(O)CCC=S

O-H: [O]C(=O)CCC=S + [H], 110.6
C-O: O=[C]CCC=S + [OH], 109.7
C-H: O=C(O)[CH]CC=S + [H], 94.4
C-C: O=[C]O + [CH2]CC=S, 92.9
C-H: O=C(O)CC[C]=S + [H], 90.8
C-C: [CH2]CC(=O)O + [CH]=S, 84.6
C-H: O=C(O)C[CH]C=S + [H], 80.9
C-C: [CH2]C(=O)O + [CH2]C=S, 66.1

O=Cc1n[nH]c(O)n1

C-O: O=Cc1n[c][nH]n1 + [OH], 121.6
N-H: O=CC1=N[N]C(O)=N1 + [H], 102.3
C-C: [CH]=O + Oc1n[c]n[nH]1, 102.3
C-H: O=[C]c1n[nH]c(O)n1 + [H], 92.2
O-H: [O]c1nc(C=O)n[nH]1 + [H], 88.6

CCC#CCCF

C-C: [C]#CCC + [CH2]CF, 124.9
C-C: [CH2]C + [C]#CCCF, 124.3
C-F: [CH2]CC#CCC + [F], 113.7
C-H: [CH2]CC#CCCF + [H], 102.4
C-H: CCC#CC[CH]F + [H], 100.6
C-H: CCC#C[CH]CF + [H], 89.9
C-H: C[CH]C#CCCF + [H], 88.6
C-C: [CH2]C#CCC + [CH2]F, 80.5
C-C: [CH3] + [CH2]C#CCCF, 78.7